Calculated vibrations (gas phase, harmonic)

CC#C[SiH2]CC(=O)OC, C6H10O2Si

Vibrational wavenumbers, cm⁻¹: 15, 20, 39, 76, 106, 142, 154, 184, 275, 299, 356, 391, 423, 518, 532, 600, 714, 728, 766, 823, 870, 916, 970, 1053, 1054, 1055, 1060, 1134, 1186, 1190, 1222, 1297, 1415, 1444, 1478, 1487, 1488, 1496, 1509, 1794, 2240, 2261, 2274, 3051, 3065, 3069, 3129, 3129, 3142, 3146, 3178
Zero-point energy: 383 kJ/mol
Entropy at 298.15 K (vibrations below 60 cm^-1 counted as 60): 456.1 J/(mol K)
Rotational constants (GHz): 1.623, 0.878, 0.682

CCOc1cnc(Cl)c(S[C@H](SC)c2ccccc2N(C)C)n1, C16H20ClN3OS2

Vibrational wavenumbers, cm⁻¹: 17, 22, 37, 46, 53, 61, 83, 91, 95, 121, 128, 134, 149, 164, 169, 182, 205, 208, 237, 258, 266, 298, 308, 312, 335, 342, 350, 357, 382, 441, 479, 485, 502, 514, 526, 542, 568, 613, 642, 680, 728, 733, 744, 748, 760, 772, 779, 822, 823, 864, 885, 897, 904, 964, 972, 977, 985, 991, 997, 1064, 1068, 1079, 1080, 1105, 1122, 1143, 1175, 1178, 1187, 1188, 1195, 1205, 1213, 1223, 1239, 1258, 1305, 1315, 1324, 1335, 1350, 1354, 1360, 1402, 1430, 1446, 1455, 1469, 1472, 1486, 1489, 1490, 1494, 1501, 1507, 1512, 1527, 1527, 1533, 1574, 1594, 1622, 1647, 2964, 2970, 3035, 3045, 3052, 3076, 3076, 3089, 3114, 3122, 3128, 3133, 3135, 3140, 3142, 3178, 3186, 3204, 3208, 3211
Zero-point energy: 892 kJ/mol
Entropy at 298.15 K (vibrations below 60 cm^-1 counted as 60): 693.1 J/(mol K)
Rotational constants (GHz): 0.271, 0.156, 0.125

C=C[C@H](O/C=C/c1ccc([N+](=O)[O-])cc1)[C@H]1CO1, C13H13NO4

Vibrational wavenumbers, cm⁻¹: 22, 26, 40, 56, 69, 75, 112, 134, 153, 190, 222, 237, 281, 294, 323, 352, 404, 419, 450, 477, 511, 534, 567, 604, 641, 659, 701, 718, 764, 827, 832, 844, 847, 872, 878, 886, 936, 958, 976, 985, 995, 1000, 1009, 1019, 1032, 1039, 1108, 1123, 1134, 1163, 1168, 1182, 1202, 1202, 1251, 1276, 1317, 1321, 1330, 1336, 1340, 1363, 1383, 1392, 1440, 1445, 1453, 1531, 1536, 1577, 1646, 1646, 1699, 1708, 2998, 3126, 3132, 3160, 3171, 3176, 3188, 3188, 3196, 3228, 3233, 3234, 3260
Zero-point energy: 631 kJ/mol
Entropy at 298.15 K (vibrations below 60 cm^-1 counted as 60): 554.5 J/(mol K)
Rotational constants (GHz): 1.191, 0.144, 0.134